Calculated forces (hartree/bohr, ±0.00018) and positions (bohr), distorted molecules. Atoms in the order of the SMILES, hydrogens last

C=C[C@@H]1CCC=C[C@@H]1Oc1ccccc1

Energy above the relaxed shape: 0.2753 hartree

| atom | Fx (hartree/bohr) | Fy (hartree/bohr) | Fz (hartree/bohr) | x (bohr) | y (bohr) | z (bohr) |
| --- | --- | --- | --- | --- | --- | --- |
| C1 | -0.2594 | -0.0715 | 0.0465 | 2.398 | 6.564 | 1.870 |
| C2 | 0.1522 | 0.0659 | 0.0576 | 0.428 | 4.828 | 0.708 |
| C3 | 0.0127 | -0.0159 | 0.0530 | 1.292 | 3.226 | -1.452 |
| C4 | 0.0637 | 0.0347 | -0.0941 | -0.746 | 3.718 | -3.294 |
| C5 | -0.0280 | -0.0145 | -0.1419 | 0.432 | 2.361 | -5.576 |
| C6 | -0.0116 | 0.0246 | 0.0690 | 1.255 | -0.453 | -5.413 |
| C7 | 0.0592 | -0.0870 | -0.0660 | 1.477 | -1.236 | -2.963 |
| C8 | -0.0866 | 0.0918 | 0.0443 | 1.502 | 0.254 | -0.793 |
| O9 | -0.0116 | -0.0368 | 0.0284 | -1.049 | -0.083 | 0.431 |
| C10 | 0.0324 | 0.0483 | -0.0411 | -1.289 | -2.292 | 2.044 |
| C11 | -0.0483 | -0.0589 | 0.0330 | 0.805 | -3.766 | 2.470 |
| C12 | 0.3924 | 0.0768 | -0.1713 | 0.189 | -6.125 | 3.902 |
| C13 | -0.3661 | -0.1375 | 0.2035 | -1.722 | -6.511 | 4.858 |
| C14 | 0.0007 | 0.1219 | -0.0642 | -3.917 | -5.121 | 4.633 |
| C15 | -0.0387 | -0.0203 | 0.0303 | -3.651 | -2.773 | 3.097 |
| H16 | 0.0107 | -0.0081 | -0.0190 | 1.755 | 7.654 | 3.558 |
| H17 | 0.1592 | 0.0163 | -0.0674 | 4.004 | 6.739 | 1.215 |
| H18 | -0.0268 | -0.0048 | 0.0054 | -1.278 | 4.611 | 1.672 |
| H19 | -0.0471 | 0.0047 | 0.0012 | 3.398 | 3.655 | -2.034 |
| H20 | -0.0040 | -0.0452 | 0.0138 | -0.743 | 5.896 | -3.839 |
| H21 | -0.0168 | -0.0091 | 0.0280 | -2.626 | 3.048 | -3.297 |
| H22 | -0.0085 | -0.0052 | 0.0421 | 1.806 | 3.365 | -6.979 |
| H23 | 0.0174 | -0.0033 | 0.0331 | -1.100 | 2.321 | -7.238 |
| H24 | -0.0058 | 0.0209 | -0.0049 | 1.541 | -1.941 | -6.826 |
| H25 | -0.0195 | 0.0269 | -0.0016 | 2.255 | -3.251 | -2.730 |
| H26 | 0.0355 | -0.0121 | 0.0019 | 2.614 | 0.151 | 0.857 |
| H27 | 0.0141 | 0.0042 | -0.0087 | 2.651 | -3.521 | 1.778 |
| H28 | -0.0278 | 0.0241 | -0.0026 | 1.874 | -7.494 | 4.107 |
| H29 | 0.0343 | 0.0254 | -0.0265 | -2.373 | -8.254 | 6.109 |
| H30 | -0.0084 | -0.0162 | 0.0119 | -5.725 | -5.289 | 5.469 |
| H31 | 0.0305 | -0.0402 | 0.0062 | -5.207 | -1.212 | 2.809 |

O=[N+]([O-])C[C@@H](O)[C@H](O)C(F)F

Energy above the relaxed shape: 0.1065 hartree

| atom | Fx (hartree/bohr) | Fy (hartree/bohr) | Fz (hartree/bohr) | x (bohr) | y (bohr) | z (bohr) |
| --- | --- | --- | --- | --- | --- | --- |
| O1 | -0.0506 | 0.0179 | 0.1074 | -5.537 | -1.559 | -1.162 |
| N2 | -0.0527 | -0.0036 | -0.1331 | -3.876 | -1.827 | -2.584 |
| O3 | 0.0297 | -0.0068 | -0.0026 | -4.490 | -2.269 | -4.817 |
| C4 | 0.1401 | 0.0152 | -0.0333 | -1.382 | -1.539 | -2.030 |
| C5 | 0.0726 | -0.0862 | -0.0321 | -0.705 | 0.419 | 0.068 |
| O6 | -0.0925 | 0.0251 | 0.0163 | -1.434 | -0.818 | 2.229 |
| C7 | -0.0261 | -0.0221 | -0.0429 | 2.305 | 0.620 | 0.337 |
| O8 | -0.0155 | -0.0542 | 0.0206 | 3.450 | -1.551 | 1.195 |
| C9 | 0.0737 | 0.1118 | -0.1358 | 2.836 | 2.449 | 2.220 |
| F10 | -0.0038 | 0.0116 | 0.0073 | 1.671 | 4.621 | 1.327 |
| F11 | -0.0196 | -0.0189 | 0.0075 | 5.362 | 3.140 | 2.281 |
| H12 | -0.0443 | -0.0128 | 0.0393 | -0.104 | -1.021 | -3.881 |
| H13 | 0.0023 | 0.0136 | 0.0076 | -0.727 | -3.478 | -1.584 |
| H14 | -0.0260 | 0.0476 | 0.0018 | -1.387 | 2.148 | -0.469 |
| H15 | 0.0497 | -0.0174 | 0.0354 | -3.385 | -0.733 | 1.782 |
| H16 | -0.0062 | -0.0121 | 0.0120 | 3.180 | 1.303 | -1.460 |
| H17 | 0.0216 | 0.0235 | -0.0328 | 2.355 | -2.402 | 2.530 |
| H18 | -0.0525 | -0.0320 | 0.1574 | 2.151 | 2.166 | 3.810 |